Computed isomers (isolated molecules, 298.15 K)

C4H4ClNO (±0.17 kcal/mol)

isomer	relative enthalpy (kcal/mol)
C#C/C(CCl)=N/O	1.6
C#C/C(CCl)=N\O	0.0

C13H26N6O3Si (±1 kcal/mol)

isomer	relative enthalpy (kcal/mol)
CCC[Si@@](C)(CN)c1cnc([C@@](C)(O)O[C@H](NC)C(N)=O)nn1	0.0
CCC[Si](C)(C)NC(=O)[C@@H]1C[C@H](CNc2nnon2)[C@H](NO)C1	30.9

C15H16O (±0.3 kcal/mol)

isomer	relative enthalpy (kcal/mol)
C=C/C=C(/C(=O)C1CC1)c1ccc(C)cc1	0.0
C=C/C=C(\C(=O)C1CC1)c1ccc(C)cc1	1.0

C8H9F3O3 (±0.2 kcal/mol)

isomer	relative enthalpy (kcal/mol)
O=C(/C=C/[C@@H](O)OC(F)(F)F)C1CC1	0.0
O=C(/C=C\[C@@H](O)OC(F)(F)F)C1CC1	1.2